Reaction energies, calculated (isolated molecules, 298.15 K, ±3 kJ/mol):

reaction	heat of reaction (kJ/mol)	Gibbs energy of reaction (kJ/mol)
COC(CC(F)F)(OC)OC + chlorine, ClCl → COC(CC(F)F)(OC)OCCl + hydrogen chloride, Cl	-128.8	-124.9